Electron affinities of radicals (computed, gas phase, 298.15 K, from a machine-learned potential, ±3 kJ/mol)

radical,anion,electron affinity (kJ/mol)
O=C([N]C(F)[N+](=O)[O-])c1ccccc1,O=C([N-]C(F)[N+](=O)[O-])c1ccccc1,398
O=C([N]C(F)c1ccccc1)c1ccccc1,O=C([N-]C(F)c1ccccc1)c1ccccc1,330